Calculated proton affinities of O=[N+]([O-])C1CCC(S)C1 (isolated molecules, 298.15 K, ±0.5 kcal/mol)

ion formed,atom,proton affinity (kcal/mol)
O=[N+]([O-])C1CCC([SH2+])C1,S,194.8